Computed positions (Å) and forces (meV/Å, ±9), distorted molecules. Atoms in the order of the SMILES, hydrogens last

N#CC[C@H]1C[C@H]1/C=C/C=O

Energy above the relaxed shape: 287 meV

N1: at (0.104, -1.828, 2.488); force (511, -606, -4527)
C2: at (0.232, -1.978, 1.301); force (-523, 750, 4737)
C3: at (0.336, -2.114, -0.148); force (-449, -1340, 406)
C4: at (-0.659, -1.286, -0.913); force (-454, -375, -389)
C5: at (-1.834, -0.621, -0.259); force (-728, -321, 13)
C6: at (-0.723, 0.202, -0.854); force (979, 716, 1547)
C7: at (0.174, 0.927, 0.111); force (-499, 712, -1598)
C8: at (0.780, 2.085, -0.226); force (658, 98, 131)
C9: at (1.667, 2.753, 0.778); force (-897, 221, -1454)
O10: at (2.267, 3.782, 0.547); force (31, -357, 335)
H11: at (0.125, -3.208, -0.334); force (399, 1077, -60)
H12: at (1.354, -1.882, -0.420); force (327, -81, -267)
H13: at (-0.833, -1.685, -1.901); force (-45, -53, -56)
H14: at (-2.790, -0.612, -0.789); force (407, -122, 233)
H15: at (-1.916, -0.715, 0.834); force (158, 276, -654)
H16: at (-0.887, 0.708, -1.789); force (-126, 120, -85)
H17: at (0.283, 0.557, 1.114); force (37, -232, 272)
H18: at (0.733, 2.550, -1.232); force (-108, -412, 767)
H19: at (1.673, 2.237, 1.733); force (318, -72, 648)

CO/C(CC(N)=O)=N/CC(=O)O

Energy above the relaxed shape: 1435 meV

C1: at (1.107, 2.646, 0.188); force (-1425, 4360, -926)
O2: at (0.068, 1.948, 0.760); force (-354, -3887, -13)
C3: at (0.254, 0.504, 0.648); force (3243, 3666, -794)
C4: at (-0.926, -0.075, 1.285); force (546, -2120, -817)
C5: at (-2.190, 0.436, 0.690); force (98, -1891, -571)
N6: at (-2.310, 0.169, -0.603); force (-2910, 1361, -3549)
O7: at (-3.131, 0.750, 1.346); force (-1536, 1536, 1763)
N8: at (1.395, 0.107, 0.096); force (-3842, -186, 2096)
C9: at (1.523, -1.362, 0.097); force (523, 2221, -3298)
C10: at (0.839, -1.921, -1.168); force (500, 81, 1693)
O11: at (-0.118, -1.487, -1.732); force (-611, 580, -479)
O12: at (1.415, -3.060, -1.482); force (-308, -1533, -1991)
H13: at (0.730, 3.802, 0.295); force (1226, -2648, -165)
H14: at (2.014, 2.502, 0.727); force (836, -89, 29)
H15: at (1.162, 2.472, -0.898); force (413, -180, 496)
H16: at (-0.922, -1.173, 1.123); force (-138, 494, 114)
H17: at (-0.974, 0.079, 2.325); force (235, 476, 1263)
H18: at (-3.207, 0.530, -1.108); force (2407, -1043, 1613)
H19: at (-1.632, -0.261, -1.199); force (595, -9, 122)
H20: at (2.576, -1.513, -0.035); force (445, -615, 220)
H21: at (1.146, -1.867, 0.913); force (-729, -1010, 1884)
H22: at (0.928, -3.406, -2.290); force (786, 436, 1311)

C#CCC(=O)/C=C(\O)C=O

Energy above the relaxed shape: 190 meV

C1: at (-0.378, 2.998, -1.236); force (9, -7, -9)
C2: at (-0.711, 2.356, -0.273); force (-8, 26, -2)
C3: at (-1.107, 1.572, 0.889); force (9, 1, -23)
C4: at (-0.529, 0.167, 0.969); force (-100, -24, 271)
O5: at (-0.706, -0.464, 2.015); force (-125, 384, -82)
C6: at (0.181, -0.403, -0.154); force (141, -131, -215)
C7: at (0.664, -1.667, -0.062); force (-506, 204, 1016)
O8: at (0.504, -2.411, 1.051); force (2621, -2505, -3783)
C9: at (1.405, -2.319, -1.185); force (-16, -258, 289)
O10: at (1.627, -1.769, -2.234); force (-49, 42, 69)
H11: at (-0.083, 3.562, -2.086); force (-5, 0, 10)
H12: at (-0.828, 2.080, 1.812); force (0, 3, 1)
H13: at (-2.193, 1.460, 0.917); force (-4, 3, -4)
H14: at (0.338, 0.152, -1.062); force (-7, 42, -26)
H15: at (0.044, -1.924, 1.669); force (-1972, 2221, 2511)
H16: at (1.732, -3.349, -0.975); force (11, 2, -24)

C#CCC(=C)/C=C\[C@H]1CO1

Energy above the relaxed shape: 2150 meV

C1: at (2.179, -1.540, -3.323); force (732, -2414, -2757)
C2: at (1.955, -0.818, -2.467); force (-1208, 7366, 6622)
C3: at (1.739, 0.333, -1.425); force (-1872, -5563, -2433)
C4: at (0.309, 0.279, -0.981); force (-351, 2583, 2773)
C5: at (-0.723, -0.456, -1.349); force (3107, -2277, -2855)
C6: at (0.106, 1.358, 0.081); force (-4051, -6531, 3250)
C7: at (-0.616, 1.154, 1.302); force (2764, 589, -5369)
C8: at (-1.179, -0.052, 1.795); force (1636, -2594, -591)
C9: at (-1.511, -0.225, 3.196); force (638, -931, 2881)
O10: at (-2.491, -0.057, 2.300); force (-3118, 424, -3070)
H11: at (2.297, -2.237, -4.002); force (600, -2807, -2875)
H12: at (1.954, 1.249, -1.816); force (774, 2382, -1180)
H13: at (2.374, 0.073, -0.643); force (1055, 1, 1602)
H14: at (-0.512, -1.242, -2.110); force (-241, 605, 467)
H15: at (-1.683, -0.453, -1.026); force (-2465, 621, 1303)
H16: at (0.456, 2.229, -0.191); force (1765, 4699, -756)
H17: at (-0.728, 2.006, 1.837); force (-447, 2452, 1897)
H18: at (-0.792, -0.966, 1.275); force (-932, 717, 394)
H19: at (-1.591, -1.258, 3.621); force (882, 1119, 105)
H20: at (-1.486, 0.657, 3.829); force (731, -442, 591)